Calculated isomers of C10H18O2Si (gas phase, 298.15 K, ±0.2 kcal/mol)

isomer: enthalpy above the lowest of these (kcal/mol)
C=C(C)COC(=O)/C=C/[Si](C)(C)C: 0.0
C=C(C)COC(=O)/C=C\[Si](C)(C)C: 0.6